**Computed bond lengths and angles (gas phase, atoms numbered as in the SMILES, hydrogens last)**

N#Cc1ccc([C@H]2CN2c2ccncc2)cc1

bond	length (Å)
N1#C2	1.158
C2-C3	1.434
C3:C4	1.397
C4:C5	1.386
C5:C6	1.395
C6-C7	1.483
C7-C8	1.496
C8-N9	1.451
N9-C10	1.404
C10:C11	1.391
C11:C12	1.389
C12:N13	1.335
N13:C14	1.336
C14:C15	1.387
C6:C16	1.394
C16:C17	1.387
C17:C3	1.395
N9-C7	1.455
C15:C10	1.393

angle	value (degrees)
N1-C2-C3	179.8
C2-C3-C4	120.0
C2-C3-C17	119.9
C4-C3-C17	120.2
C3-C4-C5	119.8
C4-C5-C6	120.3
C5-C6-C7	121.0
C5-C6-C16	119.5
C7-C6-C16	119.5
C6-C7-C8	121.8
C6-C7-N9	118.1
C8-C7-N9	58.9
C7-C8-N9	59.2
C8-N9-C10	119.0

N#Cc1ccc(N2C[C@H]2S)cc1

bond	length (Å)
N1#C2	1.158
C2-C3	1.433
C3:C4	1.395
C4:C5	1.387
C5:C6	1.393
C6-N7	1.402
N7-C8	1.450
C8-C9	1.489
C9-S10	1.778
C6:C11	1.397
C11:C12	1.383
C12:C3	1.398
C9-N7	1.462

angle	value (degrees)
N1-C2-C3	180.0
C2-C3-C4	120.1
C2-C3-C12	120.1
C4-C3-C12	119.8
C3-C4-C5	120.1
C4-C5-C6	120.2
C5-C6-N7	121.3
C5-C6-C11	119.7
N7-C6-C11	118.9
C6-N7-C8	120.8
C6-N7-C9	121.7
C8-N7-C9	61.5
N7-C8-C9	59.6
C8-C9-S10	115.2